# Geometry and vibrations (calculated, gas phase, Å, at the energy minimum)

## CC(=O)[C@@H]1CCC=C1F, C7H9FO

18
C7H9FO
H -0.9000 0.7617 -2.5049
C 0.0741 -1.1480 1.7961
H 0.0372 1.7289 0.0766
F -2.2729 0.4346 -0.4623
H 0.6205 0.3511 -3.3489
H 1.8916 -0.1199 1.0987
O 1.5474 -0.7072 -1.2542
H 0.5350 -2.0650 1.4255
C 0.7077 0.1634 -1.2251
H -2.1629 -1.5472 1.4190
H 0.0383 -1.2173 2.8825
C 0.1085 0.6391 0.0994
C -1.2465 0.0185 0.2933
H 0.8217 0.8588 2.1127
H 0.4478 1.8819 -2.4557
C -1.2887 -0.9587 1.1898
C 0.1872 0.8228 -2.4727
C 0.8540 0.1025 1.3303

Harmonic vibrations (cm^-1): 43, 81, 122, 166, 253, 277, 349, 394, 484, 549, 614, 639, 692, 778, 823, 869, 914, 936, 961, 999, 1048, 1066, 1081, 1179, 1188, 1202, 1259, 1264, 1314, 1324, 1356, 1369, 1399, 1475, 1481, 1486, 1508, 1724, 1776, 3045, 3050, 3052, 3075, 3094, 3119, 3142, 3165, 3230
Zero-point energy: 385 kJ/mol
Entropy at 298.15 K (vibrations below 60 cm^-1 counted as 60): 387.3 J/(mol K)
Rotational constants (GHz): 2.208, 1.613, 1.090

## CC(=O)[C@@H]1CCC=C1N(C)C, C9H15NO

26
C9H15NO
H -2.8148 0.6341 -0.7749
H 0.2873 -1.4541 2.1112
C 0.3422 1.4822 -0.5999
H 0.1045 -1.6239 -1.7350
C -1.0205 1.8764 -1.0903
N 1.3614 -0.3427 0.6929
H -2.3858 1.6589 0.5792
H 2.8137 1.1822 0.9536
O -1.7675 -2.3667 0.4621
C -1.3382 -1.4416 -0.1937
H 1.2341 -0.1199 2.8060
H -1.3334 -0.7506 -2.2380
C 0.2989 0.4057 0.2063
H -1.1398 1.6419 -2.1523
H 3.4293 -0.4765 0.7914
H -1.3580 -0.1856 1.4901
H 2.0383 -1.5844 2.2129
C 2.6704 0.2205 0.4434
H 2.8049 0.3758 -0.6254
C -0.9826 -1.5977 -1.6498
H -1.2145 2.9444 -0.9861
C -1.1175 -0.0743 0.4339
C -1.9728 1.0390 -0.2140
H 1.2448 1.9775 -0.9238
H -1.4003 -2.5246 -2.0303
C 1.2159 -0.8959 2.0305

Harmonic vibrations (cm^-1): 51, 80, 81, 119, 136, 178, 220, 233, 243, 276, 308, 379, 400, 476, 491, 561, 606, 660, 701, 769, 793, 856, 894, 930, 970, 988, 1004, 1039, 1062, 1083, 1090, 1127, 1165, 1168, 1180, 1234, 1246, 1271, 1290, 1303, 1325, 1339, 1360, 1392, 1406, 1448, 1470, 1479, 1482, 1496, 1497, 1506, 1513, 1519, 1528, 1682, 1764, 2974, 2980, 3014, 3046, 3062, 3069, 3084, 3086, 3097, 3113, 3119, 3133, 3146, 3162, 3214
Zero-point energy: 599 kJ/mol
Entropy at 298.15 K (vibrations below 60 cm^-1 counted as 60): 448.7 J/(mol K)
Rotational constants (GHz): 1.333, 1.049, 0.749

## CC(=O)[C@@H]1CCC=C1OC(F)(F)F, C8H9F3O2

22
C8H9F3O2
H -1.1221 1.7761 -2.8718
F 3.1527 -1.3591 0.4691
C 0.5222 -0.3874 0.2648
O 1.4405 -0.6116 -0.7469
O -1.7443 1.7978 -0.4250
H 0.0984 0.5006 -2.5886
H -2.5634 0.0891 1.1816
C -0.6278 0.0933 2.2248
C 2.7563 -0.4980 -0.4649
H -1.8537 -1.5101 1.4458
H 1.6543 0.0329 2.0415
H -1.1168 -1.3051 -0.7780
F 3.4192 -0.7537 -1.5775
F 3.0839 0.7227 -0.0497
C -1.2550 0.8309 -0.9635
C -0.9214 -0.4279 -0.1578
H -1.5641 0.0523 -2.9196
H -0.6805 -0.4303 3.1787
C -1.6335 -0.4720 1.2018
C 0.7035 -0.0922 1.5493
H -0.8114 1.1510 2.4193
C -0.9371 0.8008 -2.4332

Harmonic vibrations (cm^-1): 31, 41, 67, 100, 126, 135, 163, 246, 271, 303, 352, 391, 438, 495, 545, 571, 620, 633, 683, 693, 755, 787, 824, 871, 890, 928, 952, 971, 1012, 1050, 1064, 1086, 1186, 1190, 1201, 1225, 1243, 1263, 1284, 1298, 1320, 1332, 1358, 1380, 1398, 1475, 1482, 1485, 1506, 1708, 1774, 3046, 3051, 3056, 3074, 3095, 3119, 3141, 3166, 3236
Zero-point energy: 432 kJ/mol
Entropy at 298.15 K (vibrations below 60 cm^-1 counted as 60): 464.2 J/(mol K)
Rotational constants (GHz): 1.271, 0.570, 0.457

## CC(=O)[C@@H]1CCC=C1S, C7H10OS

19
C7H10OS
C 1.1158 0.6385 0.0545
O -1.7594 -0.3157 1.4776
H 1.8474 1.1283 -1.9478
S -2.4737 -0.2581 -1.6879
C 0.1012 -1.6981 2.0158
H 0.3583 -1.2930 -0.6336
H 1.1278 -1.3502 2.1302
H 1.4096 2.5396 -0.9988
H -2.9668 -0.4406 -0.4568
C -0.6821 -0.7572 1.1386
H 0.8621 1.2646 0.9116
C -0.2723 1.3736 -1.7300
H -0.6911 1.9983 -2.5057
C -0.0309 -0.3772 -0.1737
H 0.1438 -2.6786 1.5396
C 1.1319 1.5081 -1.2134
H -0.3769 -1.7843 2.9860
C -0.9141 0.3466 -1.1627
H 2.0693 0.1554 0.2565

Harmonic vibrations (cm^-1): 45, 93, 112, 164, 210, 243, 256, 313, 389, 425, 450, 588, 612, 631, 799, 825, 868, 901, 930, 944, 972, 996, 1009, 1042, 1072, 1122, 1174, 1202, 1234, 1259, 1308, 1331, 1342, 1371, 1401, 1473, 1485, 1488, 1505, 1652, 1767, 2699, 3010, 3028, 3043, 3051, 3087, 3113, 3117, 3166, 3207
Zero-point energy: 404 kJ/mol
Entropy at 298.15 K (vibrations below 60 cm^-1 counted as 60): 404.8 J/(mol K)
Rotational constants (GHz): 1.667, 1.318, 0.815